Acidities (computed, isolated molecules, 298.15 K, machine-learned potential, ±0.6 kcal/mol):

CC(=O)NC1CCN(C(N)=O)CC1

| ion formed | atom | deprotonation enthalpy (kcal/mol) |
| --- | --- | --- |
| CC(=O)[N-]C1CCN(C(N)=O)CC1 | N | 352.5 |
| CC(=O)NC1CCN(C([NH-])=O)CC1 | N | 355.6 |
| [CH2-]C(=O)NC1CCN(C(N)=O)CC1 | C | 371.5 |

CC(=O)NC1CCN(C)CC1

| ion formed | atom | deprotonation enthalpy (kcal/mol) |
| --- | --- | --- |
| CC(=O)[N-]C1CCN(C)CC1 | N | 357.8 |
| [CH2-]C(=O)NC1CCN(C)CC1 | C | 375.5 |

CC(=O)NC1CCN(C2CC2)CC1

| ion formed | atom | deprotonation enthalpy (kcal/mol) |
| --- | --- | --- |
| CC(=O)[N-]C1CCN(C2CC2)CC1 | N | 357.6 |
| [CH2-]C(=O)NC1CCN(C2CC2)CC1 | C | 375.4 |